Bonds broken and formed (computed, gas phase, 298.15 K, bond dissociation enthalpies in kJ/mol, ±2 kJ/mol)

NCC1CCN(C=O)C(=O)C1 + BrBr -> O=CN1CCC(Br)CC1=O + NCBr: ΔH -43 kJ/mol
  broken: C-C in NCC1CCN(C=O)C(=O)C1 339, Br-Br in BrBr 192
  formed: C-Br in O=CN1CCC(Br)CC1=O 289, C-Br in NCBr 285